## Conformers of C=COB(O)c1nc(C)nc(C(=O)C(C)(C)CC)c1Cl, computed (isolated molecules, atoms numbered as in the SMILES, hydrogens last, ±0.1 kcal/mol)

conformer: shape | ΔE (kcal/mol)
1: C1-C2-O3-B4 178°; C2-O3-B4-O5 0°; O3-B4-O5-H24 -180°; O3-B4-C6-N7 180°; N10-C11-C12-O13 -103°; hydrogen bond O5-H···N7 2.11 Å | 0.00
2: C1-C2-O3-B4 175°; C2-O3-B4-O5 -1°; O3-B4-O5-H24 -179°; O3-B4-C6-N7 177°; N10-C11-C12-O13 102°; hydrogen bond O5-H···N7 2.11 Å | 0.08
3: C1-C2-O3-B4 180°; C2-O3-B4-O5 -1°; O3-B4-O5-H24 180°; O3-B4-C6-N7 -180°; N10-C11-C12-O13 98°; hydrogen bond O5-H···N7 2.11 Å | 1.27
4: C1-C2-O3-B4 179°; C2-O3-B4-O5 0°; O3-B4-O5-H24 -177°; O3-B4-C6-N7 -10°; N10-C11-C12-O13 104° | 5.13
5: C1-C2-O3-B4 172°; C2-O3-B4-O5 180°; O3-B4-O5-H24 0°; O3-B4-C6-N7 68°; N10-C11-C12-O13 -92° | 5.29